Computed bond strengths of O=C(O)N1CCC(Br)CC1=O (gas phase, 298.15 K, ±0.5 kcal/mol)

bond	radicals formed	bond dissociation enthalpy (kcal/mol)
C-O	O=[C]N1CCC(Br)CC1=O + [OH] (hydroxyl radical)	113.2
C-N	O=[C]O + O=C1CC(Br)CC[N]1	104.6
C-Br	O=C(O)N1CC[CH]CC1=O + [Br] (bromine atom)	68.7
O-H	[O]C(=O)N1CCC(Br)CC1=O + [H] (hydrogen atom)	112.9
C-H	O=C(O)N1[CH]CC(Br)CC1=O + [H] (hydrogen atom)	94.7
C-H	O=C(O)N1C[CH]C(Br)CC1=O + [H] (hydrogen atom)	97.0
C-H	O=C(O)N1CC[C](Br)CC1=O + [H] (hydrogen atom)	97.9
C-H	O=C(O)N1CCC(Br)[CH]C1=O + [H] (hydrogen atom)	91.7